## Acidities of O=C1CC(c2ccccc2)CN1C(F)(F)F, calculated (gas phase, 298.15 K, ±0.03 eV)

ion formed,atom,deprotonation enthalpy (eV)
O=C1[CH-]C(c2ccccc2)CN1C(F)(F)F,C,15.413